# Conformers, calculated (gas phase, atoms numbered as in the SMILES, hydrogens last, machine-learned potential, ±0.1 kcal/mol)

## C#C[C@@]1(N(C)C(C)C)CCC[C@H](S)C1

conformer  shape                                                                                                                   energy above the lowest (kcal/mol)
1          C2-C3-N4-C5 -49°; C3-N4-C6-C7 -69°; C11-C12-S13-H33 -64°; C2 on C3 axial; N4 on C3 equatorial; S13 on C12 equatorial    0.00
2          C2-C3-N4-C5 77°; C3-N4-C6-C7 -137°; C11-C12-S13-H33 177°; C2 on C3 axial; N4 on C3 equatorial; S13 on C12 equatorial    0.44
3          C2-C3-N4-C5 -77°; C3-N4-C6-C7 -98°; C11-C12-S13-H33 58°; C2 on C3 axial; N4 on C3 equatorial; S13 on C12 equatorial     0.56
4          C2-C3-N4-C5 -164°; C3-N4-C6-C7 -138°; C11-C12-S13-H33 -60°; C2 on C3 axial; N4 on C3 equatorial; S13 on C12 equatorial  1.42
5          C2-C3-N4-C5 43°; C3-N4-C6-C7 138°; C11-C12-S13-H33 -62°; C2 on C3 axial; N4 on C3 equatorial; S13 on C12 equatorial     2.11

## N[C@@H]1S[C@@H](NC(=O)[C@@H]2CCC[C@H]3NCC[C@@H]32)[C@@H](F)C[C@H]1F

conformer  shape                                                                                                                                                                                                           energy above the lowest (kcal/mol)
1          H22-N1-C2-S3 -62°; S3-C4-N5-C6 -144°; C4-N5-C6-O7 8°; N5-C6-C8-C9 -135°; N1 on C2 axial; N5 on C4 equatorial; F18 on C17 axial; F21 on C20 axial; C6 on C8 axial; N13 on C12 equatorial; C15 on C16 equatorial  0.00
2          H22-N1-C2-S3 68°; S3-C4-N5-C6 -154°; C4-N5-C6-O7 5°; N5-C6-C8-C9 -133°                                                                                                                                          1.08
3          H22-N1-C2-S3 -68°; S3-C4-N5-C6 -120°; C4-N5-C6-O7 1°; N5-C6-C8-C9 -132°                                                                                                                                         1.14
4          H22-N1-C2-S3 -165°; S3-C4-N5-C6 -94°; C4-N5-C6-O7 -7°; N5-C6-C8-C9 30°; N1 on C2 axial; N5 on C4 equatorial; F18 on C17 axial; F21 on C20 axial; C6 on C8 axial; N13 on C12 equatorial; C15 on C16 equatorial   1.42
5          H22-N1-C2-S3 169°; S3-C4-N5-C6 -106°; C4-N5-C6-O7 -1°; N5-C6-C8-C9 -133°                                                                                                                                        1.82

## N[C@@H]1S[C@@H](NC(=O)[C@@H]2CCC[C@H]3NCC[C@H]32)[C@@H](F)C[C@H]1F

conformer  shape                                                                    energy above the lowest (kcal/mol)
1          H22-N1-C2-S3 -74°; S3-C4-N5-C6 -153°; C4-N5-C6-O7 5°; N5-C6-C8-C9 -115°  0.00
2          H22-N1-C2-S3 -173°; S3-C4-N5-C6 -154°; C4-N5-C6-O7 5°; N5-C6-C8-C9 43°   0.49
3          H22-N1-C2-S3 173°; S3-C4-N5-C6 -85°; C4-N5-C6-O7 6°; N5-C6-C8-C9 37°     1.38
4          H22-N1-C2-S3 51°; S3-C4-N5-C6 -118°; C4-N5-C6-O7 -2°; N5-C6-C8-C9 174°   1.39
5          H22-N1-C2-S3 49°; S3-C4-N5-C6 -101°; C4-N5-C6-O7 -8°; N5-C6-C8-C9 -101°  1.87

## N[C@@H]1S[C@@H](NC(=O)[C@@H]2CCC[C@H]3NCC[C@H]32)[C@H](F)C[C@H]1F

conformer  shape                                                                                                                                                                                                            energy above the lowest (kcal/mol)
1          H22-N1-C2-S3 55°; S3-C4-N5-C6 -103°; C4-N5-C6-O7 -8°; N5-C6-C8-C9 -83°; N1 on C2 axial; N5 on C4 equatorial; F18 on C17 equatorial; F21 on C20 axial; C6 on C8 axial; N13 on C12 equatorial; C15 on C16 axial    0.00
2          H22-N1-C2-S3 54°; S3-C4-N5-C6 -124°; C4-N5-C6-O7 10°; N5-C6-C8-C9 -154°; N1 on C2 axial; N5 on C4 equatorial; F18 on C17 equatorial; F21 on C20 axial; C6 on C8 axial; N13 on C12 equatorial; C15 on C16 axial   0.98
3          H22-N1-C2-S3 170°; S3-C4-N5-C6 -156°; C4-N5-C6-O7 -9°; N5-C6-C8-C9 -162°; N1 on C2 equatorial; N5 on C4 axial; F18 on C17 axial; F21 on C20 equatorial; C6 on C8 axial; N13 on C12 equatorial; C15 on C16 axial  1.85
4          H22-N1-C2-S3 55°; S3-C4-N5-C6 -83°; C4-N5-C6-O7 169°; N5-C6-C8-C9 -78°; N1 on C2 axial; N5 on C4 equatorial; F18 on C17 equatorial; F21 on C20 axial; C6 on C8 axial; N13 on C12 equatorial; C15 on C16 axial    2.82
5          H22-N1-C2-S3 -162°; S3-C4-N5-C6 -97°; C4-N5-C6-O7 -5°; N5-C6-C8-C9 68°                                                                                                                                           2.84

## NNCOc1ncc(O)c(NO)c1/C=N/O

conformer  shape                                                                                                                                                        energy above the lowest (kcal/mol)
1          H17-N1-N2-C3 31°; N1-N2-C3-O4 -59°; N2-C3-O4-C5 176°; C3-O4-C5-N6 2°; C7-C8-O9-H23 -169°; hydrogen bond O9-H···O12 1.89 Å; hydrogen bond N11-H···N15 1.94 Å  0.00
2          H17-N1-N2-C3 86°; N1-N2-C3-O4 54°; N2-C3-O4-C5 74°; C3-O4-C5-N6 0°; C7-C8-O9-H23 3°; hydrogen bond O12-H···N15 1.81 Å                                        0.15
3          H17-N1-N2-C3 32°; N1-N2-C3-O4 79°; N2-C3-O4-C5 76°; C3-O4-C5-N6 19°; C7-C8-O9-H23 -160°; hydrogen bond O9-H···O12 1.87 Å; hydrogen bond N11-H···N15 1.92 Å   2.10
4          H17-N1-N2-C3 -95°; N1-N2-C3-O4 -75°; N2-C3-O4-C5 97°; C3-O4-C5-N6 -16°; C7-C8-O9-H23 -4°; hydrogen bond N1-H···N6 2.16 Å; hydrogen bond N11-H···N15 1.96 Å   2.46
5          H17-N1-N2-C3 35°; N1-N2-C3-O4 173°; N2-C3-O4-C5 77°; C3-O4-C5-N6 -6°; C7-C8-O9-H23 169°; hydrogen bond O9-H···O12 1.89 Å; hydrogen bond N11-H···N15 1.94 Å   3.38

## O=C(N[C@@H]1C[C@H]2CO[C@@H]3CCNC[C@]23C1)c1nc(Cl)c(Cl)[nH]1

conformer  shape                                                                                                         energy above the lowest (kcal/mol)
1          O1-C2-N3-C4 0°; C2-N3-C4-C5 -77°; O1-C2-C16-N17 180°; O8 on C9 axial; C15 on C14 axial; C6 on C14 equatorial  0.00
2          O1-C2-N3-C4 -1°; C2-N3-C4-C5 -82°; O1-C2-C16-N17 -179°                                                        1.42
3          O1-C2-N3-C4 1°; C2-N3-C4-C5 -141°; O1-C2-C16-N17 -178°                                                        2.49
4          O1-C2-N3-C4 3°; C2-N3-C4-C5 -162°; O1-C2-C16-N17 -179°                                                        2.85
5          O1-C2-N3-C4 3°; C2-N3-C4-C5 -159°; O1-C2-C16-N17 -179°                                                        3.28